# Bonds broken and formed, computed (gas phase, 298.15 K, bond dissociation enthalpies in kcal/mol, from a machine-learned potential, ±0.6 kcal/mol)

CC(=O)C1CCCCC1C(C)C + OO (hydrogen peroxide) -> CC(C)O (2-propanol) + CC(=O)C1CCCCC1O; broken C-C in CC(=O)C1CCCCC1C(C)C 85.5, O-O in OO (hydrogen peroxide) 50.1; formed C-O in CC(C)O (2-propanol) 95.4, C-O in CC(=O)C1CCCCC1O 98.2; ΔH 135.6 - 193.6 = -58.0 kcal/mol